Calculated reaction enthalpies from bond strengths (gas phase, 298.15 K, bond dissociation enthalpies in kJ/mol, ±1.8 kJ/mol):

CC(C)(Br)CN + hydrogen ([H][H]) → CC(C)CN + hydrogen bromide (Br)
Broken: C-Br in CC(C)(Br)CN 302.9, H-H in hydrogen ([H][H]) 435.4
Formed: C-H in CC(C)CN 406.2, Br-H in hydrogen bromide (Br) 364.7
ΔH = 738.3 - 770.9 = -32.6 kJ/mol